## Calculated binding of pairs of molecules (gas phase, best geometry found, against the relaxed molecules far apart, ±0.4 kJ/mol)

pair	binding energy (kJ/mol)	closest contact
CO/C=C/CO with ammonia, N	28	H···N 1.95 Å